Computed tautomers (gas phase, 298.15 K, ±0.016 eV)

tautomer A: tautomer B; ΔH (A to B) (eV); ΔG (A to B) (eV); B at equilibrium (%)
- COC(O)=CC=CO: COC(=O)CC=CO; -0.948; -0.967; >99
- COC(O)=CCC=O: COC(=O)CC=CO; -0.757; -0.725; >99
- COC(=O)CCC=O: COC(=O)CC=CO; 0.368; 0.383; <1
- COC(O)=CC=CO[N+](=O)[O-]: COC(=O)CC=CO[N+](=O)[O-]; -0.883; -0.881; >99
- COC(O)=CCC=S: COC(=O)CC=CS; -1.087; -1.113; >99
- COC(=O)CCC=S: COC(=O)CC=CS; -0.048; -0.029; 75